Vibrations of OB(O)[C@H]1C[C@@H]1CCl, C4H8BClO2 (computed, isolated molecules, harmonic)

Harmonic vibrations (cm^-1): 38, 76, 111, 165, 235, 344, 378, 403, 501, 509, 564, 672, 734, 774, 803, 894, 905, 964, 982, 1018, 1032, 1072, 1098, 1126, 1135, 1228, 1246, 1274, 1295, 1396, 1423, 1464, 1491, 1506, 3084, 3142, 3144, 3147, 3180, 3240, 3865, 3900
Zero-point energy: 332 kJ/mol
Entropy at 298.15 K (vibrations below 60 cm^-1 counted as 60): 390.5 J/(mol K)
Rotational constants (GHz): 2.716, 0.896, 0.764